**Calculated conformers (isolated molecules, atoms numbered as in the SMILES, hydrogens last, machine-learned potential, ±0.4 kJ/mol)**

N[C@H](Cl)CC1CC1

| conformer | shape | energy above the lowest (kJ/mol) |
| --- | --- | --- |
| 1 | H8-N1-C2-Cl3 -56°; N1-C2-C4-C5 58°; C2-C4-C5-C6 -88° | 0.00 |
| 2 | H8-N1-C2-Cl3 64°; N1-C2-C4-C5 -174°; C2-C4-C5-C6 150° | 0.80 |
| 3 | H8-N1-C2-Cl3 61°; N1-C2-C4-C5 -66°; C2-C4-C5-C6 -85° | 1.22 |
| 4 | H8-N1-C2-Cl3 -56°; N1-C2-C4-C5 -172°; C2-C4-C5-C6 -94° | 5.00 |
| 5 | H8-N1-C2-Cl3 62°; N1-C2-C4-C5 50°; C2-C4-C5-C6 155° | 5.04 |

N[C@H](Cl)Cc1ccc(F)cc1

| conformer | shape | energy above the lowest (kJ/mol) |
| --- | --- | --- |
| 1 | H12-N1-C2-Cl3 -59°; N1-C2-C4-C5 55°; C2-C4-C5-C6 -87° | 0.00 |
| 2 | H12-N1-C2-Cl3 64°; N1-C2-C4-C5 -171°; C2-C4-C5-C6 -98° | 4.10 |
| 3 | H12-N1-C2-Cl3 59°; N1-C2-C4-C5 -72°; C2-C4-C5-C6 -98° | 5.41 |
| 4 | H12-N1-C2-Cl3 179°; N1-C2-C4-C5 -64°; C2-C4-C5-C6 97° | 16.81 |
| 5 | H12-N1-C2-Cl3 -171°; N1-C2-C4-C5 -62°; C2-C4-C5-C6 100° | 20.94 |

N[C@H](F)C[C@H]1CO1

| conformer | shape | energy above the lowest (kJ/mol) |
| --- | --- | --- |
| 1 | H8-N1-C2-F3 71°; N1-C2-C4-C5 67°; C2-C4-C5-C6 -143°; hydrogen bond N1-H···O7 2.24 Å | 0.00 |
| 2 | H8-N1-C2-F3 58°; N1-C2-C4-C5 -67°; C2-C4-C5-C6 -144° | 1.77 |
| 3 | H8-N1-C2-F3 -60°; N1-C2-C4-C5 -167°; C2-C4-C5-C6 -22° | 5.62 |
| 4 | H8-N1-C2-F3 -60°; N1-C2-C4-C5 -68°; C2-C4-C5-C6 95° | 6.48 |
| 5 | H8-N1-C2-F3 62°; N1-C2-C4-C5 178°; C2-C4-C5-C6 -158° | 10.15 |

N[C@H](F)C[C@@H]1CO1

| conformer | shape | energy above the lowest (kJ/mol) |
| --- | --- | --- |
| 1 | H8-N1-C2-F3 61°; N1-C2-C4-C5 -179°; C2-C4-C5-C6 143° | 0.00 |
| 2 | H8-N1-C2-F3 61°; N1-C2-C4-C5 -65°; C2-C4-C5-C6 -90° | 3.10 |
| 3 | H8-N1-C2-F3 64°; N1-C2-C4-C5 -179°; C2-C4-C5-C6 -93° | 3.57 |
| 4 | H8-N1-C2-F3 63°; N1-C2-C4-C5 59°; C2-C4-C5-C6 -97° | 3.75 |
| 5 | H8-N1-C2-F3 71°; N1-C2-C4-C5 -54°; C2-C4-C5-C6 156° | 5.10 |

N[C@H](F)CCC(=O)O

| conformer | shape | energy above the lowest (kJ/mol) |
| --- | --- | --- |
| 1 | H9-N1-C2-F3 -58°; N1-C2-C4-C5 -56°; C2-C4-C5-C6 80°; C4-C5-C6-O7 25°; C5-C6-O8-H16 -178° | 0.00 |
| 2 | H9-N1-C2-F3 61°; N1-C2-C4-C5 175°; C2-C4-C5-C6 69°; C4-C5-C6-O7 2°; C5-C6-O8-H16 180° | 0.77 |
| 3 | H9-N1-C2-F3 -63°; N1-C2-C4-C5 -61°; C2-C4-C5-C6 -69°; C4-C5-C6-O7 -4°; C5-C6-O8-H16 180° | 1.55 |
| 4 | H9-N1-C2-F3 60°; N1-C2-C4-C5 -66°; C2-C4-C5-C6 -180°; C4-C5-C6-O7 -1°; C5-C6-O8-H16 -180° | 3.79 |
| 5 | H9-N1-C2-F3 -66°; N1-C2-C4-C5 44°; C2-C4-C5-C6 54°; C4-C5-C6-O7 -103°; C5-C6-O8-H16 -176° | 5.80 |

N[C@H](F)CF

| conformer | shape | energy above the lowest (kJ/mol) |
| --- | --- | --- |
| 1 | H6-N1-C2-F3 65°; N1-C2-C4-F5 51° | 0.00 |
| 2 | H6-N1-C2-F3 57°; N1-C2-C4-F5 -178° | 3.08 |
| 3 | H6-N1-C2-F3 -116°; N1-C2-C4-F5 -63° | 14.18 |
| 4 | H6-N1-C2-F3 -178°; N1-C2-C4-F5 -170° | 22.35 |